# Calculated geometry (gas phase, Å, at the energy minimum)

42
C17H22N2O
C 2.5903 3.1001 -0.4019
H -4.7401 -0.3167 0.7945
H 1.0631 -1.7153 -1.9529
H -3.1404 -1.1750 2.3420
H 2.9519 3.7782 0.3706
C 2.2251 1.7707 0.1878
N -2.2473 -2.4316 0.8752
C 0.7188 2.6983 -2.0978
C 2.4114 1.4531 1.5285
H 2.0900 -3.0484 0.3080
H 0.6523 4.0068 -0.3693
H 2.8678 2.1737 2.1946
H -4.8191 -1.8371 -0.0899
C -3.4220 -1.8836 1.5518
C 1.6135 0.8516 -0.6717
H -1.5524 -2.7207 1.5547
C -3.0137 -0.7053 -0.5214
H 0.7920 0.6065 -2.6441
H 3.4052 2.9676 -1.1200
C 1.1989 -0.3996 -0.1957
C 2.0073 0.2169 2.0107
H -1.1641 -2.4755 -1.6641
H 0.7374 3.0888 -3.1153
C 0.5009 -1.3476 -1.1000
C 1.4254 -0.7134 1.1534
H 1.6811 4.6032 -1.6530
O 0.2931 -2.1181 2.7092
C -1.7322 -1.3059 0.0897
H -2.9303 0.3772 -0.6017
H -3.1695 -1.0992 -1.5253
H 2.3625 1.3894 -2.5878
C -0.7633 -1.7604 -0.9528
C 1.3769 3.7005 -1.1238
H 1.2846 -4.0268 1.4758
H -1.2613 -0.5551 0.7376
C 1.0406 -2.0345 1.7478
C -4.1486 -1.1519 0.4248
C 1.3939 1.3183 -2.0830
N 1.6302 -3.1258 1.1952
H -0.3303 2.5657 -1.8326
H -4.0159 -2.6782 1.9995
H 2.1360 -0.0408 3.0528
SMILES: NC(=O)c1ccc2c(c1/C=C\[C@H]1CCCN1)CCCC2

32
C11H17N2OP
H -1.9851 -0.7219 2.7620
H -0.6225 4.5402 2.0802
C -0.4253 3.4737 2.1847
H 1.4846 4.4452 0.0152
H 0.9778 1.0636 1.9172
H -2.4607 -0.8524 0.7265
C 0.3322 1.0277 1.0395
C 1.5262 3.3675 0.1666
H 0.2813 -1.4294 -3.8389
H 1.2556 -3.6182 -4.1333
H -1.2926 3.0109 2.6529
P -0.1621 2.7409 0.5244
H -0.4507 -2.7047 0.8729
C -0.8410 -1.2281 -0.6363
O -0.4848 0.3451 3.6240
C 0.6475 -2.9121 -2.3306
H 1.9009 2.9143 -0.7504
C -0.6192 -0.8879 -1.9664
H 0.8463 -4.1789 -0.6060
N 1.4388 -3.7185 -3.1492
H 1.4651 -4.6870 -2.8779
H -2.0271 0.5138 -0.2993
H 2.2197 3.1535 0.9814
C 0.4314 -3.2567 -0.9923
N -0.8138 0.2025 1.3676
C -1.1047 -0.0689 2.6618
H 0.4369 3.3228 2.8347
C -0.3017 -2.4240 -0.1625
C 0.1140 -1.7159 -2.8086
H 0.8764 0.5623 0.2143
H -1.0221 0.0404 -2.3520
C -1.6210 -0.3197 0.2778
SMILES: CP(C)CN(C=O)Cc1ccc(N)cc1

48
C15H31NSi
C -0.0526 0.9809 -0.1464
H 2.8021 1.3729 -3.1096
H 2.0303 -0.1884 -2.8296
H 0.7699 -2.3824 -0.1946
H -2.7739 -0.1089 2.5100
H 2.2048 -2.6287 3.0611
C -1.0749 -2.1297 1.9839
H -0.1206 -3.3977 3.4456
H 0.5980 1.2891 0.6871
N -0.5212 -1.1526 -2.3195
C -0.3143 -0.5343 0.0730
H -1.5183 1.9323 2.1261
H -2.0169 -2.2569 2.5222
H -3.0564 2.0791 1.2901
H -1.5812 -2.0883 -0.7117
H -1.1343 2.8640 -0.0881
H -3.0384 -0.3553 0.7970
H 0.1761 -1.8856 -2.3134
C -2.1076 1.5387 1.2921
H 0.8241 3.9680 -0.6080
H -1.1764 -1.3925 -3.0518
H 2.8763 -1.4955 1.0833
H 2.0693 3.8530 -1.8464
H -2.0160 1.5718 -0.8518
C -0.3069 2.1240 -3.0674
C 1.0017 -1.3413 0.0606
H -0.7927 1.2367 -3.4679
C 0.0753 -2.4508 2.9375
H -0.3452 -0.1482 2.1566
C -1.2164 -1.1045 -1.0298
H 0.2587 2.5961 -3.8736
C 1.4495 -2.5331 2.2779
H 0.0932 -1.6813 3.7153
C 1.5812 3.3089 -1.0353
C -2.3299 0.0506 1.5246
H -1.0742 2.8308 -2.7497
C -1.3572 1.7972 -0.0094
H 1.7630 -0.4189 1.8835
C -0.9950 -0.6875 1.4574
H -1.0935 -2.8565 1.1684
H -2.0939 -0.4750 -1.1657
H 3.0714 0.5327 -1.5889
Si 0.8571 1.6908 -1.6667
H 1.5024 -3.4531 1.6871
C 1.8256 -1.3728 1.3535
H 2.3328 3.1246 -0.2647
C 2.3228 0.7455 -2.3540
H 1.6222 -0.9679 -0.7498
SMILES: C[Si](C)(C)[C@H]1CCC[C@H]2CCCCC[C@@]21CN

48
C15H31NSi
H -4.2424 -1.6610 0.0902
H 2.8468 2.0154 2.3218
C 2.5612 1.9918 -1.6385
C -1.1029 -0.2102 2.0693
H 0.4235 1.2071 2.6069
C -3.1506 -1.6403 0.0720
C 1.2267 -0.0911 0.2803
H -3.2983 -3.2401 -1.3497
H -2.9066 -1.6936 -2.0403
H 0.0948 3.0763 1.2937
Si 1.8118 1.7195 0.0625
H -0.8203 -2.6649 -2.2427
N 0.7253 -0.6315 -2.6119
H 1.0701 4.0471 0.1940
C -2.6846 -2.3508 -1.1951
H -1.3076 -1.2677 2.2512
C -0.1574 -0.5302 -0.2935
H 1.6357 -0.2318 -2.4330
H -3.3556 0.3443 0.8617
H 3.0454 2.9707 -1.6533
H 0.3711 -0.2037 3.6446
H 0.5112 -0.4261 -3.5784
H 1.9871 -0.6491 -0.2846
H 2.3505 -0.2822 2.1329
H -2.9120 0.2877 -0.8229
H -0.4634 -2.4026 0.7486
C -1.2679 0.1115 0.5784
H 3.9875 1.2764 1.1983
H 1.8200 1.9836 -2.4379
H 1.2671 -1.6146 1.8207
H -1.1429 1.1946 0.4837
C 0.5526 3.0909 0.3046
H -1.8629 0.3454 2.6244
C -2.7121 -0.1762 0.1470
C -0.2853 -0.0344 -1.7384
C 1.3599 -0.5280 1.7497
H -0.2467 3.0639 -0.4364
C 3.1968 2.0233 1.2891
H -2.8257 -2.1889 0.9595
C 0.2831 0.1219 2.6064
H -1.2572 -0.3198 -2.1367
C -0.2388 -2.0747 -0.2664
H 0.7550 -2.4662 -0.4932
H 3.3280 1.2506 -1.8739
C -1.2052 -2.7717 -1.2291
H -0.2637 1.0651 -1.7374
H -1.1437 -3.8371 -0.9954
H 3.6424 3.0013 1.0970
SMILES: C[Si](C)(C)[C@H]1CCC[C@@H]2CCCCC[C@@]21CN

23
C7H11NO4
C 0.5852 1.2185 -0.7449
H 1.5585 -0.1990 0.5680
H 2.5675 0.3539 -0.7703
H -2.2289 -2.6030 2.0703
C -1.3271 -1.0760 0.0418
O 2.1304 2.8616 0.9150
H -2.1481 -3.0008 -0.3101
O 3.4464 1.1875 1.5927
H 1.2369 3.0099 -0.9752
N -2.9888 -2.3106 1.4693
C -0.0023 0.1867 -1.6561
C 1.8206 0.6666 -0.0383
O -0.8652 -0.5413 1.0335
H -3.2866 -1.6986 -0.5016
H 3.7980 1.9162 2.1201
H 0.2851 0.3073 -2.6943
C -0.8201 -0.8212 -1.3235
C 2.4501 1.6986 0.8520
C -2.4805 -2.0616 0.1408
H -0.1436 1.5069 0.0148
H -1.1805 -1.4799 -2.1039
O 0.9174 2.3225 -1.5697
H -3.3243 -1.4442 1.8697
SMILES: NCC(=O)/C=C\[C@H](O)CC(=O)O